Calculated conformers (isolated molecules, atoms numbered as in the SMILES, hydrogens last, machine-learned potential, ±0.004 eV):

C[C@H](C#N)Cc1ccncc1:

conformer,shape,energy above the lowest (eV)
1,C1-C2-C5-C6 -174°; C2-C5-C6-C7 -87°,0.000
2,C1-C2-C5-C6 -64°; C2-C5-C6-C7 -75°,0.003
3,C1-C2-C5-C6 57°; C2-C5-C6-C7 -99°,0.004

CC[C@H]1C[C@@H](N(C)C)CO1:

conformer,shape,energy above the lowest (eV)
1,C1-C2-C3-C4 -179°; C4-C5-N6-C7 -62°,0.000
2,C1-C2-C3-C4 65°; C4-C5-N6-C7 176°,0.008
3,C1-C2-C3-C4 -178°; C4-C5-N6-C7 -69°,0.010
4,C1-C2-C3-C4 66°; C4-C5-N6-C7 -69°,0.017
5,C1-C2-C3-C4 -60°; C4-C5-N6-C7 176°,0.027

CN(C)CC(=O)C(=O)Cc1ccc(N)cc1:

conformer,shape,energy above the lowest (eV)
1,C1-N2-C4-C5 160°; N2-C4-C5-O6 120°; C4-C5-C7-O8 -40°; C5-C7-C9-C10 -62°; C7-C9-C10-C11 -69°,0.000
2,C1-N2-C4-C5 67°; N2-C4-C5-O6 88°; C4-C5-C7-O8 -23°; C5-C7-C9-C10 -77°; C7-C9-C10-C11 -82°,0.063
3,C1-N2-C4-C5 -167°; N2-C4-C5-O6 -1°; C4-C5-C7-O8 -21°; C5-C7-C9-C10 -73°; C7-C9-C10-C11 99°,0.068
4,C1-N2-C4-C5 -72°; N2-C4-C5-O6 2°; C4-C5-C7-O8 -17°; C5-C7-C9-C10 -78°; C7-C9-C10-C11 -79°,0.083
5,C1-N2-C4-C5 166°; N2-C4-C5-O6 3°; C4-C5-C7-O8 -19°; C5-C7-C9-C10 -76°; C7-C9-C10-C11 -81°,0.083

N#C[C@H]1CCN[C@H]2CSCC[C@H]12:

conformer,shape,energy above the lowest (eV)
1,C2 on C3 equatorial; C8 on C7 equatorial; C11 on C12 equatorial; N6 on C7 equatorial; C3 on C12 equatorial,0.000
2,C2 on C3 equatorial; C8 on C7 equatorial; C11 on C12 equatorial; N6 on C7 equatorial; C3 on C12 equatorial,0.040
3,differs in other angles,0.294